# Conformers, calculated (gas phase, atoms numbered as in the SMILES, hydrogens last, ±0.4 kJ/mol)

## CP(C)[C@]12CCC[C@@H]1[C@](F)(C(N)=O)NCC2

conformer: shape, ΔE (kJ/mol)
- 1: C1-P2-C4-C5 39°; C8-C9-C11-N12 -150°; C9-C11-N12-H30 0°; P2 on C4 axial; C5 on C4 equatorial; C7 on C8 equatorial; F10 on C9 equatorial; C11 on C9 axial, 0.00
- 2: C1-P2-C4-C5 -60°; C8-C9-C11-N12 90°; C9-C11-N12-H30 15°, 0.66
- 3: C1-P2-C4-C5 48°; C8-C9-C11-N12 106°; C9-C11-N12-H30 176°, 1.15
- 4: C1-P2-C4-C5 38°; C8-C9-C11-N12 -106°; C9-C11-N12-H30 170°, 3.81
- 5: C1-P2-C4-C5 40°; C8-C9-C11-N12 179°; C9-C11-N12-H30 -9°, 7.27

## CP(C)[C@]12CCC[C@@H]1[C@@](F)(C(N)=O)NCC2

- 1: C1-P2-C4-C5 30°; C8-C9-C11-N12 -151°; C9-C11-N12-H30 21°; P2 on C4 axial; C5 on C4 equatorial; C7 on C8 equatorial; F10 on C9 axial; C11 on C9 equatorial, 0.00
- 2: C1-P2-C4-C5 -70°; C8-C9-C11-N12 -105°; C9-C11-N12-H30 -176°; P2 on C4 axial; C5 on C4 equatorial; C7 on C8 equatorial; F10 on C9 axial; C11 on C9 equatorial; hydrogen bond N14-H···O13 2.27 Å, 1.66
- 3: C1-P2-C4-C5 -158°; C8-C9-C11-N12 -145°; C9-C11-N12-H30 20°; P2 on C4 axial; C5 on C4 equatorial; C7 on C8 equatorial; F10 on C9 axial; C11 on C9 equatorial, 2.22
- 4: C1-P2-C4-C5 -64°; C8-C9-C11-N12 -100°; C9-C11-N12-H30 -9°, 6.16
- 5: C1-P2-C4-C5 34°; C8-C9-C11-N12 89°; C9-C11-N12-H30 -179°; P2 on C4 axial; C5 on C4 equatorial; C7 on C8 equatorial; F10 on C9 axial; C11 on C9 equatorial, 6.26

## CP(C)[C@]12CCC[C@H]1C[C@H]2/C=N/[C@H]1Cc2ncc(C(F)F)nc2C1

- 1: C1-P2-C4-C5 171°; C9-C10-C11-N12 3°; C11-N12-C13-C14 131°; C17-C18-C19-F20 -70°, 0.00
- 2: C1-P2-C4-C5 172°; C9-C10-C11-N12 1°; C11-N12-C13-C14 127°; C17-C18-C19-F20 66°, 0.79
- 3: C1-P2-C4-C5 50°; C9-C10-C11-N12 -151°; C11-N12-C13-C14 119°; C17-C18-C19-F20 61°, 5.72
- 4: C1-P2-C4-C5 50°; C9-C10-C11-N12 -155°; C11-N12-C13-C14 119°; C17-C18-C19-F20 -52°, 5.74
- 5: C1-P2-C4-C5 176°; C9-C10-C11-N12 -145°; C11-N12-C13-C14 115°; C17-C18-C19-F20 -89°, 11.83

## CP(C)[C@]12CCC[C@H]1C[C@H]2/C=N/[C@@H]1Cc2ncc(C(F)F)nc2C1

- 1: C1-P2-C4-C5 171°; C9-C10-C11-N12 -1°; C11-N12-C13-C14 -119°; C17-C18-C19-F20 -28°, 0.00
- 2: C1-P2-C4-C5 170°; C9-C10-C11-N12 -4°; C11-N12-C13-C14 -122°; C17-C18-C19-F20 -42°, 0.15
- 3: C1-P2-C4-C5 -75°; C9-C10-C11-N12 173°; C11-N12-C13-C14 -127°; C17-C18-C19-F20 -74°, 4.81
- 4: C1-P2-C4-C5 52°; C9-C10-C11-N12 -152°; C11-N12-C13-C14 -125°; C17-C18-C19-F20 -38°, 5.15
- 5: C1-P2-C4-C5 -84°; C9-C10-C11-N12 -138°; C11-N12-C13-C14 -125°; C17-C18-C19-F20 -41°, 10.97